Calculated geometry and vibrations of C#C[C@@]1(NCc2ccc3c(n2)CCCC3)CCC[C@H](NO)N1, C17H24N4O (gas phase, Å, at the energy minimum)

Harmonic vibrations (cm^-1): 17, 34, 40, 77, 88, 100, 110, 126, 141, 157, 185, 215, 260, 284, 290, 296, 319, 332, 356, 379, 415, 429, 434, 442, 458, 463, 498, 526, 541, 558, 582, 590, 604, 629, 644, 651, 663, 673, 727, 731, 761, 805, 822, 832, 846, 861, 881, 885, 903, 920, 933, 942, 960, 972, 982, 988, 1011, 1026, 1036, 1064, 1080, 1088, 1107, 1112, 1138, 1140, 1152, 1159, 1176, 1190, 1195, 1204, 1238, 1242, 1249, 1258, 1276, 1287, 1289, 1297, 1309, 1340, 1347, 1359, 1362, 1374, 1381, 1383, 1389, 1397, 1406, 1420, 1451, 1453, 1472, 1477, 1483, 1493, 1494, 1498, 1501, 1506, 1506, 1514, 1519, 1620, 1639, 2158, 2983, 2996, 3017, 3021, 3027, 3033, 3041, 3049, 3058, 3075, 3081, 3086, 3088, 3088, 3093, 3104, 3114, 3169, 3189, 3435, 3458, 3483, 3567, 3628
Zero-point energy: 1044 kJ/mol
Entropy at 298.15 K (vibrations below 60 cm^-1 counted as 60): 600.4 J/(mol K)
Rotational constants (GHz): 0.514, 0.200, 0.183

46
C17H24N4O
H -1.043 3.559 1.900
C -1.982 1.381 -0.033
C -1.547 -0.786 -0.675
H -1.933 1.759 3.285
H -2.501 4.159 2.680
C 1.339 -1.532 -1.619
H 0.548 0.429 1.077
N 0.119 -1.376 -2.405
H 1.288 0.443 -1.262
H 3.590 -2.807 -0.589
H 3.484 -0.109 -0.406
N -1.681 0.501 -0.995
C -1.155 -1.728 -1.786
H 1.430 -3.675 -1.472
C -1.756 -1.255 0.619
C -2.474 2.028 2.377
H -2.590 4.766 0.287
H 0.577 -2.875 -0.142
N 2.427 0.834 1.061
H 2.760 -3.721 0.659
H -3.540 1.977 2.619
H -1.901 -1.651 -2.577
C 2.567 -0.304 0.167
H 2.379 1.679 0.496
C -2.130 3.446 1.943
H -2.205 -0.670 2.636
H 1.896 -1.641 1.676
C 2.459 -1.487 -2.592
C 1.450 -2.820 -0.795
C 2.722 -1.587 0.965
C 3.387 -1.433 -3.361
H -1.055 3.169 -0.673
C -2.066 -0.342 1.613
H -1.186 -2.754 -1.404
H -3.800 3.532 0.599
H 4.198 -1.386 -4.045
C -2.169 1.011 1.305
N 1.389 -0.396 -0.698
H -1.650 -2.308 0.842
H -2.599 2.851 -1.424
C 2.711 -2.812 0.060
O 1.171 0.768 1.741
H 0.224 -1.854 -3.288
C -2.072 2.819 -0.471
H 3.646 -1.523 1.537
C -2.723 3.721 0.568